Isomers, calculated (gas phase, 298.15 K, ±1.1 kJ/mol)

**C18H27OPSi**

| isomer | ΔH relative to the lowest isomer listed (kJ/mol) |
| --- | --- |
| C[C@H]1C[C@@](P(C)C)([Si](C)(C)C)[C@@]1(O)C#Cc1ccccc1 | 4.8 |
| C[C@H]1C[C@@](P(C)C)([Si](C)(C)C)[C@]1(O)C#Cc1ccccc1 | 3.4 |
| C[C@H]1C[C@](P(C)C)([Si](C)(C)C)[C@]1(O)C#Cc1ccccc1 | 0.3 |
| C[C@H]1C[C@](P(C)C)([Si](C)(C)C)[C@@]1(O)C#Cc1ccccc1 | 0.0 |

**C5H6N2O3**

| isomer | ΔH relative to the lowest isomer listed (kJ/mol) |
| --- | --- |
| N#CCCO/C=C\[N+](=O)[O-] | 18.1 |
| N#CCCO/C=C/[N+](=O)[O-] | 0.0 |